Effects of one substituent, calculated (isolated molecules, 298.15 K, machine-learned potential, ±0.6 kcal/mol)

Bond dissociation enthalpy:

| substituent | molecule | product | bond dissociation enthalpy (kcal/mol) |
| --- | --- | --- | --- |
| H | Clc1ccncn1 | Clc1[c]cncn1 + [H] | 115.6 |
| isopropyl | CC(C)c1nccc(Cl)n1 | CC(C)c1nc[c]c(Cl)n1 + [H] | 115.9 |
| tert-butyl | CC(C)(C)c1nccc(Cl)n1 | CC(C)(C)c1nc[c]c(Cl)n1 + [H] | 116.0 |
| ethyl | CCc1nccc(Cl)n1 | CCc1nc[c]c(Cl)n1 + [H] | 116.0 |
| aminomethyl | NCc1nccc(Cl)n1 | NCc1nc[c]c(Cl)n1 + [H] | 116.1 |
| vinyl | C=Cc1nccc(Cl)n1 | C=Cc1nc[c]c(Cl)n1 + [H] | 116.1 |
| ethynyl | C#Cc1nccc(Cl)n1 | C#Cc1nc[c]c(Cl)n1 + [H] | 116.1 |
| carbamoyl | NC(=O)c1nccc(Cl)n1 | NC(=O)c1nc[c]c(Cl)n1 + [H] | 116.2 |
| phenyl | Clc1ccnc(-c2ccccc2)n1 | Clc1[c]cnc(-c2ccccc2)n1 + [H] | 116.2 |
| methylsulfonyl | CS(=O)(=O)c1nccc(Cl)n1 | CS(=O)(=O)c1nc[c]c(Cl)n1 + [H] | 116.4 |
| trifluoromethyl | FC(F)(F)c1nccc(Cl)n1 | FC(F)(F)c1nc[c]c(Cl)n1 + [H] | 116.4 |
| cyano | N#Cc1nccc(Cl)n1 | N#Cc1nc[c]c(Cl)n1 + [H] | 116.5 |
| hydroxymethyl | OCc1nccc(Cl)n1 | OCc1nc[c]c(Cl)n1 + [H] | 116.5 |
| carboxy | O=C(O)c1nccc(Cl)n1 | O=C(O)c1nc[c]c(Cl)n1 + [H] | 116.5 |
| mercapto | Sc1nccc(Cl)n1 | Sc1nc[c]c(Cl)n1 + [H] | 116.7 |
| nitro | O=[N+]([O-])c1nccc(Cl)n1 | O=[N+]([O-])c1nc[c]c(Cl)n1 + [H] | 117.0 |
| dimethylamino | CN(C)c1nccc(Cl)n1 | CN(C)c1nc[c]c(Cl)n1 + [H] | 117.2 |
| acetamido | CC(=O)Nc1nccc(Cl)n1 | CC(=O)Nc1nc[c]c(Cl)n1 + [H] | 117.3 |
| fluoro | Fc1nccc(Cl)n1 | Fc1nc[c]c(Cl)n1 + [H] | 117.5 |
| cyclopropyl | Clc1ccnc(C2CC2)n1 | Clc1[c]cnc(C2CC2)n1 + [H] | 120.9 |

| substituent | molecule | product | bond dissociation enthalpy (kcal/mol) |
| --- | --- | --- | --- |
| ethynyl | C#CCC(=O)OCOC(C)=O | C#C[CH2] + CC(=O)OCO[C]=O | 80.0 |
| phenyl | CC(=O)OCOC(=O)Cc1ccccc1 | CC(=O)OCO[C]=O + [CH2]c1ccccc1 | 82.5 |
| methylthio | CSCC(=O)OCOC(C)=O | [CH2]SC + CC(=O)OCO[C]=O | 85.6 |
| acetyl | CC(=O)CC(=O)OCOC(C)=O | [CH2]C(C)=O + CC(=O)OCO[C]=O | 86.6 |
| nitroamino | CC(=O)OCOC(=O)CN[N+](=O)[O-] | CC(=O)OCO[C]=O + [CH2]N[N+](=O)[O-] | 86.8 |
| chloro | CC(=O)OCOC(=O)CCl | CC(=O)OCO[C]=O + [CH2]Cl | 87.7 |
| methoxy | COCC(=O)OCOC(C)=O | [CH2]OC + CC(=O)OCO[C]=O | 87.8 |
| carboxy | CC(=O)OCOC(=O)CC(=O)O | CC(=O)OCO[C]=O + [CH2]C(=O)O | 88.0 |
| nitro | CC(=O)OCOC(=O)C[N+](=O)[O-] | CC(=O)OCO[C]=O + [CH2][N+](=O)[O-] | 88.0 |
| nitrosooxy | CC(=O)OCOC(=O)CON=O | CC(=O)OCO[C]=O + [CH2]ON=O | 88.2 |
| bromo | CC(=O)OCOC(=O)CBr | CC(=O)OCO[C]=O + [CH2]Br | 89.4 |
| acetoxy | CC(=O)OCOC(=O)COC(C)=O | CC(=O)OCO[C]=O + [CH2]OC(C)=O | 90.3 |
| nitrooxy | CC(=O)OCOC(=O)CO[N+](=O)[O-] | CC(=O)OCO[C]=O + [CH2]O[N+](=O)[O-] | 90.6 |
| carbamoyl | CC(=O)OCOC(=O)CC(N)=O | CC(=O)OCO[C]=O + [CH2]C(N)=O | 90.6 |
| cyclobutyl | CC(=O)OCOC(=O)CC1CCC1 | CC(=O)OCO[C]=O + [CH2]C1CCC1 | 92.6 |
| methylsulfinyl | CC(=O)OCOC(=O)CS(C)=O | CC(=O)OCO[C]=O + [CH2]S(C)=O | 93.3 |
| ethyl | CCCC(=O)OCOC(C)=O | [CH2]CC + CC(=O)OCO[C]=O | 94.2 |
| aminomethyl | CC(=O)OCOC(=O)CCN | CC(=O)OCO[C]=O + [CH2]CN | 95.0 |
| benzyl | CC(=O)OCOC(=O)CCc1ccccc1 | CC(=O)OCO[C]=O + [CH2]Cc1ccccc1 | 96.0 |
| phosphono | CC(=O)OCOC(=O)CP(=O)(O)O | CC(=O)OCO[C]=O + [CH2]P(=O)(O)O | 97.9 |

Proton affinity:

| substituent | molecule | product | proton affinity (kcal/mol) |
| --- | --- | --- | --- |
| nitro | O=CN(Cc1cccs1)C[N+](=O)[O-] | O=[N+]([O-])CN(C=[OH+])Cc1cccs1 | 200.7 |
| bromo | O=CN(CBr)Cc1cccs1 | [OH+]=CN(CBr)Cc1cccs1 | 205.6 |
| 4-pyridyl | O=CN(Cc1ccncc1)Cc1cccs1 | [OH+]=CN(Cc1ccncc1)Cc1cccs1 | 212.0 |
| H | CN(C=O)Cc1cccs1 | CN(C=[OH+])Cc1cccs1 | 213.8 |
| 4-fluorophenyl | O=CN(Cc1ccc(F)cc1)Cc1cccs1 | [OH+]=CN(Cc1ccc(F)cc1)Cc1cccs1 | 214.7 |
| 4-methoxyphenyl | COc1ccc(CN(C=O)Cc2cccs2)cc1 | COc1ccc(CN(C=[OH+])Cc2cccs2)cc1 | 217.8 |
| hydroxymethyl | O=CN(CCO)Cc1cccs1 | OCCN(C=[OH+])Cc1cccs1 | 221.4 |